**Effects of one substituent (calculated, gas phase, 298.15 K, from a machine-learned potential, ±2 kJ/mol)**

Bond dissociation enthalpy

substituent: molecule, product, bond dissociation enthalpy (kJ/mol)
aminomethyl: NCc1cccc(C(=O)OCF)c1, NCc1[c]c(C(=O)OCF)ccc1 + [H], 477
dimethylamino: CN(C)c1cccc(C(=O)OCF)c1, CN(C)c1[c]c(C(=O)OCF)ccc1 + [H], 471
carboxy: O=C(O)c1cccc(C(=O)OCF)c1, O=C(O)c1[c]c(C(=O)OCF)ccc1 + [H], 481
trifluoromethyl: O=C(OCF)c1cccc(C(F)(F)F)c1, O=C(OCF)c1[c]c(C(F)(F)F)ccc1 + [H], 482
amino: Nc1cccc(C(=O)OCF)c1, Nc1[c]c(C(=O)OCF)ccc1 + [H], 479
formyl: O=Cc1cccc(C(=O)OCF)c1, O=Cc1[c]c(C(=O)OCF)ccc1 + [H], 479
isopropyl: CC(C)c1cccc(C(=O)OCF)c1, CC(C)c1[c]c(C(=O)OCF)ccc1 + [H], 473
bromo: O=C(OCF)c1cccc(Br)c1, O=C(OCF)c1[c]c(Br)ccc1 + [H], 482

acetamido: CC(=O)NCC(N)(O)S, CC(=O)NCC([NH])(O)S + [H], 418
methoxycarbonyl: COC(=O)CC(N)(O)S, COC(=O)CC([NH])(O)S + [H], 421
tert-butyl: CC(C)(C)CC(N)(O)S, CC(C)(C)CC([NH])(O)S + [H], 414
H: CC(N)(O)S, CC([NH])(O)S + [H], 416
formyl: NC(O)(S)CC=O, [NH]C(O)(S)CC=O + [H], 426
trifluoromethyl: NC(O)(S)CC(F)(F)F, [NH]C(O)(S)CC(F)(F)F + [H], 419
fluoro: NC(O)(S)CF, [NH]C(O)(S)CF + [H], 421
acetoxy: CC(=O)OCC(N)(O)S, CC(=O)OCC([NH])(O)S + [H], 417

Loss of hydrogen chloride

substituent: molecule, product, reaction enthalpy (kJ/mol)
carbamoyl: NC(=O)CCCl, C=CC(N)=O + Cl, 60
tert-butyl: CC(C)(C)CCCl, C=CC(C)(C)C + Cl, 60
formyl: O=CCCCl, C=CC=O + Cl, 51
fluoro: FCCCl, C=CF + Cl, 55
phenoxy: ClCCOc1ccccc1, C=COc1ccccc1 + Cl, 53
allyl: C=CCCCCl, C=CCC=C + Cl, 65
phenyl: ClCCc1ccccc1, C=Cc1ccccc1 + Cl, 54
cyclobutyl: ClCCC1CCC1, C=CC1CCC1 + Cl, 62